**Calculated reaction enthalpies from bond strengths (isolated molecules, 298.15 K, bond dissociation enthalpies in kJ/mol, ±2 kJ/mol)**

N#CC(N)(CC(=O)O)CC1CCC1 + Br → O=C(O)Br + CC(N)(C#N)CC1CCC1
Broken: C-C in N#CC(N)(CC(=O)O)CC1CCC1 392.4, Br-H in Br 364.7
Formed: C-Br in O=C(O)Br 287.7, C-H in CC(N)(C#N)CC1CCC1 433.1
ΔH = 757.1 - 720.8 = 36.3 kJ/mol

CP(C)CCF + C → CCP(C)C + CF
Broken: C-C in CP(C)CCF 361.2, C-H in C 438.0
Formed: C-C in CCP(C)C 352.0, C-H in CF 422.7
ΔH = 799.2 - 774.7 = 24.5 kJ/mol

CC(C)(C)C1CC(CN)CO1 + OO → NCO + CC(C)(C)C1CC(O)CO1
Broken: C-C in CC(C)(C)C1CC(CN)CO1 336.4, O-O in OO 209.5
Formed: C-O in NCO 386.6, C-O in CC(C)(C)C1CC(O)CO1 396.9
ΔH = 545.9 - 783.5 = -237.6 kJ/mol

COCOC(=O)CP(=O)(OC)OC + Cl → CCl + COP(=O)(CC(=O)OCO)OC
Broken: C-O in COCOC(=O)CP(=O)(OC)OC 356.3, Cl-H in Cl 431.1
Formed: C-Cl in CCl 349.7, O-H in COP(=O)(CC(=O)OCO)OC 447.1
ΔH = 787.4 - 796.8 = -9.4 kJ/mol